**Isomers of C8H10N2O2S, calculated (gas phase, 298.15 K, ±0.6 kcal/mol)**

{"isomer": "CCOc1nccc(/C=N/O)c1S", "enthalpy_above_the_lowest_of_these_kcal_per_mol": 0.7}
{"isomer": "CS(=O)(=O)c1ncc(C2CC2)cn1", "enthalpy_above_the_lowest_of_these_kcal_per_mol": 0.0}